Isomers of C5H9FO2, computed (gas phase, 298.15 K, ±0.016 eV)

isomer: enthalpy above the lowest of these (eV)
COC(=O)[C@@H](C)CF: 0.000
CO[C@@H](F)C[C@@H]1CO1: 1.624